## Bond lengths and angles of Clc1ccc(C2=C[C@@H]2c2ccccc2)cc1 (computed, gas phase, atoms numbered as in the SMILES, hydrogens last)

| bond | length (Å) |
| --- | --- |
| Cl1-C2 | 1.730 |
| C2:C3 | 1.391 |
| C3:C4 | 1.386 |
| C4:C5 | 1.399 |
| C5-C6 | 1.442 |
| C6=C7 | 1.299 |
| C7-C8 | 1.508 |
| C8-C9 | 1.491 |
| C9:C10 | 1.394 |
| C10:C11 | 1.391 |
| C11:C12 | 1.390 |
| C12:C13 | 1.392 |
| C13:C14 | 1.389 |
| C5:C15 | 1.396 |
| C15:C16 | 1.389 |
| C16:C2 | 1.388 |
| C8-C6 | 1.503 |
| C14:C9 | 1.396 |

| angle | value (degrees) |
| --- | --- |
| Cl1-C2-C3 | 119.2 |
| Cl1-C2-C16 | 119.4 |
| C3-C2-C16 | 121.3 |
| C2-C3-C4 | 119.2 |
| C3-C4-C5 | 120.5 |
| C4-C5-C6 | 121.2 |
| C4-C5-C15 | 119.3 |
| C6-C5-C15 | 119.5 |
| C5-C6-C7 | 152.9 |
| C5-C6-C8 | 142.2 |
| C7-C6-C8 | 64.6 |
| C6-C7-C8 | 64.2 |
| C7-C8-C9 | 121.5 |
| C7-C8-C6 | 51.1 |